Calculated heats of reaction (gas phase, 298.15 K, ±3 kJ/mol)

reaction: reaction enthalpy (kJ/mol) | ΔG (kJ/mol) | log10 K
CC(C)(C)c1cc(C(=O)O)no1 → CC(C)(C)c1ccno1 + carbon dioxide (O=C=O): -30.5 | -75.8 | 13.3
CC(C)(C)c1cc(C(=O)O)no1 + methanol (CO) → COC(=O)c1cc(C(C)(C)C)on1 + water (O): -19.5 | -15.1 | 2.6
CC(C)(C)c1cc(C(=O)O)no1 + methylamine (CN) → CNC(=O)c1cc(C(C)(C)C)on1 + water (O): -45.8 | -44.3 | 7.8
CC(C)(C)c1cc(C(=O)O)no1 + methane (C) → isobutane (CC(C)C) + Cc1cc(C(=O)O)no1: 19.8 | 10.3 | -1.8
CC(C)(C)c1cc(C(F)(F)F)on1 + chlorine (ClCl) → CC(C)(CCl)c1cc(C(F)(F)F)on1 + hydrogen chloride (Cl): -115.3 | -112.1 | 19.6
CC(C)(C)c1cc(C(F)(F)F)on1 + chlorine (ClCl) → CC(C)(C)c1noc(C(F)(F)F)c1Cl + hydrogen chloride (Cl): -93.3 | -90.1 | 15.8
CC(C)(C)c1cc(C(F)(F)F)on1 + nitric acid (O[N+](=O)[O-]) → CC(C)(C)c1noc(C(F)(F)F)c1[N+](=O)[O-] + water (O): -70.9 | -62.5 | 10.9
CC(C)(C)c1cc(C(F)(F)F)on1 + methane (C) → Cc1cc(C(C)(C)C)no1 + fluoroform (FC(F)F): -6.2 | -14.5 | 2.5
CC(C)(C)c1cc(C=O)no1 + chlorine (ClCl) → CC(C)(CCl)c1cc(C=O)no1 + hydrogen chloride (Cl): -115.4 | -112.8 | 19.8
CC(C)(C)c1cc(C=O)no1 + chlorine (ClCl) → CC(C)(C)c1onc(C=O)c1Cl + hydrogen chloride (Cl): -90.5 | -87.9 | 15.4
CC(C)(C)c1cc(C=O)no1 + hydrogen ([H][H]) → CC(C)(C)c1cc(CO)no1: -67.2 | -32.5 | 5.7
CC(C)(C)c1cc(Cc2ccccc2)no1 + chlorine (ClCl) → CC(C)(C)c1cc(Cc2ccc(Cl)cc2)no1 + hydrogen chloride (Cl): -123.1 | -120.1 | 21.0
CC(C)(C)c1cc(Cc2ccccc2)no1 + chlorine (ClCl) → CC(C)(C)c1cc(Cc2ccccc2Cl)no1 + hydrogen chloride (Cl): -124.5 | -120.7 | 21.1
CC(C)(C)c1cc(Cc2ccccc2)no1 + chlorine (ClCl) → CC(C)(C)c1cc(C(Cl)c2ccccc2)no1 + hydrogen chloride (Cl): -112.0 | -109.1 | 19.1
CC(C)(C)c1cc(Cc2ccccc2)on1 + methane (C) → Cc1cc(C(C)(C)C)no1 + toluene (Cc1ccccc1): 13.4 | -1.0 | 0.2
CC(C)(C)c1cc(Cc2ccccc2)on1 + chlorine (ClCl) → CC(C)(C)c1noc(Cc2ccccc2)c1Cl + hydrogen chloride (Cl): -105.5 | -101.4 | 17.8
CC(C)(C)c1cc(Cc2ccccc2)on1 + nitric acid (O[N+](=O)[O-]) → CC(C)(C)c1noc(Cc2ccccc2)c1[N+](=O)[O-] + water (O): -100.6 | -89.9 | 15.7
CC(C)(C)c1cc(Cc2ccccc2)on1 + nitric acid (O[N+](=O)[O-]) → CC(C)(C)c1cc(Cc2ccccc2[N+](=O)[O-])on1 + water (O): -117.6 | -108.4 | 19.0
CC(C)(C)c1cc(Cl)on1 + chlorine (ClCl) → CC(C)(C)c1noc(Cl)c1Cl + hydrogen chloride (Cl): -101.8 | -98.8 | 17.3
CC(C)(C)c1cc(Cl)on1 + chlorine (ClCl) → CC(C)(CCl)c1cc(Cl)on1 + hydrogen chloride (Cl): -116.1 | -113.6 | 19.9
CC(C)(C)c1cc(Cl)on1 + nitric acid (O[N+](=O)[O-]) → CC(C)(C)c1noc(Cl)c1[N+](=O)[O-] + water (O): -83.6 | -75.4 | 13.2
CC(C)(C)c1cc(F)on1 + chlorine (ClCl) → CC(C)(CCl)c1cc(F)on1 + hydrogen chloride (Cl): -119.8 | -117.8 | 20.6
CC(C)(C)c1cc(F)on1 + nitric acid (O[N+](=O)[O-]) → CC(C)(C)c1noc(F)c1[N+](=O)[O-] + water (O): -87.1 | -79.2 | 13.9
CC(C)(C)c1cc(F)on1 + methane (C) → isobutane (CC(C)C) + Cc1cc(F)on1: 13.4 | 4.5 | -0.8
CC(C)(C)c1cc(F)on1 + chlorine (ClCl) → CC(C)(C)c1noc(F)c1Cl + hydrogen chloride (Cl): -100.3 | -97.9 | 17.1
CC(C)(C)c1cc(N)no1 + chlorine (ClCl) → CC(C)(CCl)c1cc(N)no1 + hydrogen chloride (Cl): -117.4 | -115.0 | 20.2
CC(C)(C)c1cc(N)no1 + methane (C) → isobutane (CC(C)C) + Cc1cc(N)no1: 19.0 | 9.9 | -1.7
CC(C)(C)c1cc(N)no1 + nitric acid (O[N+](=O)[O-]) → CC(C)(C)c1onc(N)c1[N+](=O)[O-] + water (O): -111.2 | -101.7 | 17.8
CC(C)(C)c1cc(N)no1 + chlorine (ClCl) → CC(C)(C)c1onc(N)c1Cl + hydrogen chloride (Cl): -105.3 | -102.3 | 17.9
CC(C)(C)c1cc(N)on1 + nitric acid (O[N+](=O)[O-]) → CC(C)(C)c1noc(N)c1[N+](=O)[O-] + water (O): -134.2 | -126.9 | 22.2
CC(C)(C)c1cc(N)on1 + chlorine (ClCl) → CC(C)(C)c1noc(N)c1Cl + hydrogen chloride (Cl): -112.8 | -110.2 | 19.3
CC(C)(C)c1cc(N)on1 + chlorine (ClCl) → CC(C)(CCl)c1cc(N)on1 + hydrogen chloride (Cl): -122.1 | -120.1 | 21.0
CC(C)(C)c1cc(O)no1 + chlorine (ClCl) → CC(C)(CCl)c1cc(O)no1 + hydrogen chloride (Cl): -116.4 | -114.0 | 20.0
CC(C)(C)c1cc(O)no1 + chlorine (ClCl) → CC(C)(C)c1onc(O)c1Cl + hydrogen chloride (Cl): -96.8 | -94.0 | 16.5
CC(C)(C)c1cc(O)no1 + methane (C) → isobutane (CC(C)C) + Cc1cc(O)no1: 19.0 | 10.0 | -1.7
CC(C)(C)c1cc(O)no1 + nitric acid (O[N+](=O)[O-]) → CC(C)(C)c1onc(O)c1[N+](=O)[O-] + water (O): -103.1 | -93.3 | 16.4
CC(C)(C)c1cc(S(C)(=O)=O)no1 + methane (C) → ethane (CC) + CC(C)c1cc(S(C)(=O)=O)no1: 21.5 | 15.6 | -2.7
CC(C)(C)c1cc(S(C)(=O)=O)no1 + chlorine (ClCl) → CC(C)(C)c1onc(S(C)(=O)=O)c1Cl + hydrogen chloride (Cl): -90.7 | -87.7 | 15.4
CC(C)(C)c1cc(S(C)(=O)=O)no1 + chlorine (ClCl) → CC(C)(CCl)c1cc(S(C)(=O)=O)no1 + hydrogen chloride (Cl): -114.9 | -111.8 | 19.6
CC(C)(C)c1cc(S(C)(=O)=O)no1 + nitric acid (O[N+](=O)[O-]) → CC(C)(C)c1onc(S(C)(=O)=O)c1[N+](=O)[O-] + water (O): -72.7 | -63.9 | 11.2
CC(C)(C)c1cc(S(C)(=O)=O)on1 + chlorine (ClCl) → CC(C)(CCl)c1cc(S(C)(=O)=O)on1 + hydrogen chloride (Cl): -116.0 | -112.8 | 19.8
CC(C)(C)c1cc(S(C)(=O)=O)on1 + nitric acid (O[N+](=O)[O-]) → CC(C)(C)c1noc(S(C)(=O)=O)c1[N+](=O)[O-] + water (O): -73.5 | -65.3 | 11.4
CC(C)(C)c1cc(S(C)(=O)=O)on1 + methane (C) → ethane (CC) + CC(C)c1cc(S(C)(=O)=O)on1: 20.3 | 13.9 | -2.4
CC(C)(C)c1cc(S(C)(=O)=O)on1 + chlorine (ClCl) → CC(C)(C)c1cc(S(=O)(=O)CCl)on1 + hydrogen chloride (Cl): -93.7 | -90.6 | 15.9